## Deprotonation enthalpies of CC(=O)NC1CC(F)CCC1=O (calculated, gas phase, 298.15 K, from a machine-learned potential, ±2 kJ/mol)

ion formed: atom, deprotonation enthalpy (kJ/mol)
- CC(=O)N[C-]1CC(F)CCC1=O: C, 1468.2
- CC(=O)NC1CC(F)C[CH-]C1=O: C, 1470.8
- CC(=O)[N-]C1CC(F)CCC1=O: N, 1486.1
- [CH2-]C(=O)NC1CC(F)CCC1=O: C, 1553.1